**Bonds broken and formed, calculated (isolated molecules, 298.15 K, bond dissociation enthalpies in kJ/mol, ±2 kJ/mol)**

C#Cc1cc(C=C)on1 + Br (hydrogen bromide) -> C#Cc1cc(Br)on1 + C=C (ethylene)
Broken: C-C in C#Cc1cc(C=C)on1 521.8, Br-H in Br (hydrogen bromide) 364.7
Formed: C-Br in C#Cc1cc(Br)on1 352.4, C-H in C=C (ethylene) 462.1
ΔH = 886.5 - 814.5 = 72.0 kJ/mol

C#Cc1cc(C=O)on1 + ClCl (chlorine) -> C#Cc1cc(Cl)on1 + O=CCl
Broken: C-C in C#Cc1cc(C=O)on1 426.4, Cl-Cl in ClCl (chlorine) 242.0
Formed: C-Cl in C#Cc1cc(Cl)on1 415.3, C-Cl in O=CCl 347.1
ΔH = 668.4 - 762.4 = -94.0 kJ/mol

C#Cc1cc(OC)on1 + C (methane) -> C#Cc1cc(C)on1 + CO (methanol)
Broken: C-O in C#Cc1cc(OC)on1 457.7, C-H in C (methane) 438.0
Formed: C-C in C#Cc1cc(C)on1 472.9, O-H in CO (methanol) 438.1
ΔH = 895.7 - 911.0 = -15.3 kJ/mol

C#Cc1cc(SC)no1 + Cl (hydrogen chloride) -> C#CCl (chloroacetylene) + CSc1ccon1
Broken: C-C in C#Cc1cc(SC)no1 601.4, Cl-H in Cl (hydrogen chloride) 431.1
Formed: C-Cl in C#CCl (chloroacetylene) 458.6, C-H in CSc1ccon1 495.0
ΔH = 1032.5 - 953.6 = 78.9 kJ/mol